## Bond dissociation enthalpy by substituent, computed (isolated molecules, 298.15 K, machine-learned potential, ±0.02 eV)

substituent: molecule, product, bond dissociation enthalpy (eV)
vinyl: C=CCC#CC[N+](=O)[O-], [CH2]C=C + [C]#CC[N+](=O)[O-], 4.902
cyano: N#CCC#CC[N+](=O)[O-], [CH2]C#N + [C]#CC[N+](=O)[O-], 4.978
dimethylamino: CN(C)CC#CC[N+](=O)[O-], [CH2]N(C)C + [C]#CC[N+](=O)[O-], 5.151
methylthio: CSCC#CC[N+](=O)[O-], [CH2]SC + [C]#CC[N+](=O)[O-], 5.168
chloro: O=[N+]([O-])CC#CCCl, [C]#CC[N+](=O)[O-] + [CH2]Cl, 5.250
hydroxy: O=[N+]([O-])CC#CCO, [C]#CC[N+](=O)[O-] + [CH2]O, 5.257
methyl: CCC#CC[N+](=O)[O-], [CH2]C + [C]#CC[N+](=O)[O-], 5.490
isopropyl: CC(C)CC#CC[N+](=O)[O-], [CH2]C(C)C + [C]#CC[N+](=O)[O-], 5.550